# Enthalpies of homolysis of CN(C)C1CCN(S)CC1 (calculated, gas phase, 298.15 K, ±2 kJ/mol)

bond	radicals formed	enthalpy of homolysis (kJ/mol)
C-H	CN(C)C1[CH]CN(S)CC1 + [H]	418.5
C-H	CN(C)C1C[CH]N(S)CC1 + [H]	391.6
C-H	[CH2]N(C)C1CCN(S)CC1 + [H]	387.8
C-H	CN(C)[C]1CCN(S)CC1 + [H]	384.4
C-N	C[N]C + SN1CC[CH]CC1	326.0
C-N	[CH3] + C[N]C1CCN(S)CC1	322.7
S-H	CN(C)C1CCN([S])CC1 + [H]	295.7
N-S	CN(C)C1CC[N]CC1 + [SH]	264.9